# Reaction thermochemistry, computed (gas phase, 298.15 K, from a machine-learned potential, ±0.6 kcal/mol)

reaction: heat of reaction (kcal/mol) | Gibbs energy of reaction (kcal/mol)
BrC=CC=CC1CO1 + C=CC=C (1,3-butadiene) ⇌ BrC1CC=CCC1C=CC1CO1: -37.6 | -22.6
BrC=CC=CC1CO1 + [H][H] (hydrogen) ⇌ BrC=CCCC1CO1: -24.0 | -15.1
BrC=CC=CC1CO1 + O (water) ⇌ OC(Br)CC=CC1CO1: -9.7 | 1.8
BrC=CC=CC1CO1 + Cl (hydrogen chloride) ⇌ ClC=CC=CC1CO1 + Br (hydrogen bromide): 1.2 | 1.1